# Deprotonation enthalpies (calculated, gas phase, 298.15 K, from a machine-learned potential, ±2 kJ/mol)

## NCCOC(=O)c1cccc(F)c1

ion formed,atom,deprotonation enthalpy (kJ/mol)
[NH-]CCOC(=O)c1cccc(F)c1,N,1620

## C=CCOC(=O)C(N)c1ccccc1

ion formed,atom,deprotonation enthalpy (kJ/mol)
C=CCOC(=O)[C-](N)c1ccccc1,C,1478
C=CCOC(=O)C([NH-])c1ccccc1,N,1588